# Bond dissociation enthalpies (computed, isolated molecules, 298.15 K, machine-learned potential, ±0.02 eV)

## NCCC(=O)OCO

bond: radicals formed | bond dissociation enthalpy (eV)
C-N: amino radical ([NH2]) + [CH2]CC(=O)OCO | 3.771
C-C: [CH2]N + [CH2]C(=O)OCO | 3.475
C-C: [CH2]CN + O=[C]OCO | 4.176
C-O: NCC[C]=O + [O]CO | 4.322
C-O: NCCC([O])=O + [CH2]O | 4.062
C-O: [CH2]OC(=O)CCN + hydroxyl radical ([OH]) | 4.364
N-H: [NH]CCC(=O)OCO + hydrogen atom ([H]) | 4.411
C-H: N[CH]CC(=O)OCO + hydrogen atom ([H]) | 3.999
C-H: NC[CH]C(=O)OCO + hydrogen atom ([H]) | 4.135
C-H: NCCC(=O)O[CH]O + hydrogen atom ([H]) | 4.258
O-H: NCCC(=O)OC[O] + hydrogen atom ([H]) | 4.656

## NCCC(=O)OCS

C-N: amino radical ([NH2]) + [CH2]CC(=O)OCS | 3.773
C-C: [CH2]N + [CH2]C(=O)OCS | 3.478
C-C: [CH2]CN + O=[C]OCS | 4.172
C-O: NCC[C]=O + [O]CS | 4.339
C-O: NCCC([O])=O + [CH2]S | 3.638
C-S: [CH2]OC(=O)CCN + sulfanyl radical ([SH]) | 3.235
N-H: [NH]CCC(=O)OCS + hydrogen atom ([H]) | 4.384
C-H: N[CH]CC(=O)OCS + hydrogen atom ([H]) | 4.003
C-H: NC[CH]C(=O)OCS + hydrogen atom ([H]) | 4.159
C-H: NCCC(=O)O[CH]S + hydrogen atom ([H]) | 4.201
S-H: NCCC(=O)OC[S] + hydrogen atom ([H]) | 3.807

## NCCC(=O)OC[N+](=O)[O-]

C-N: amino radical ([NH2]) + [CH2]CC(=O)OC[N+](=O)[O-] | 3.781
C-C: [CH2]N + [CH2]C(=O)OC[N+](=O)[O-] | 3.494
C-C: [CH2]CN + O=[C]OC[N+](=O)[O-] | 4.309
C-O: NCC[C]=O + [O]C[N+](=O)[O-] | 4.335
C-O: NCCC([O])=O + [CH2][N+](=O)[O-] | 3.837
N-H: [NH]CCC(=O)OC[N+](=O)[O-] + hydrogen atom ([H]) | 4.375
C-H: N[CH]CC(=O)OC[N+](=O)[O-] + hydrogen atom ([H]) | 4.070
C-H: NC[CH]C(=O)OC[N+](=O)[O-] + hydrogen atom ([H]) | 4.158
C-H: NCCC(=O)O[CH][N+](=O)[O-] + hydrogen atom ([H]) | 4.320
C-N: [CH2]OC(=O)CCN + O=[N+][O-] | 2.564

## NCCC(=O)OCc1ccccc1

C-N: amino radical ([NH2]) + [CH2]CC(=O)OCc1ccccc1 | 3.774
C-C: [CH2]N + [CH2]C(=O)OCc1ccccc1 | 3.485
C-C: [CH2]CN + O=[C]OCc1ccccc1 | 4.124
C-O: NCC[C]=O + [O]Cc1ccccc1 | 4.364
C-O: NCCC([O])=O + benzyl radical ([CH2]c1ccccc1) | 3.348
C-C: [CH2]OC(=O)CCN + phenyl radical ([c]1ccccc1) | 4.417
N-H: [NH]CCC(=O)OCc1ccccc1 + hydrogen atom ([H]) | 4.379
C-H: N[CH]CC(=O)OCc1ccccc1 + hydrogen atom ([H]) | 3.996
C-H: NC[CH]C(=O)OCc1ccccc1 + hydrogen atom ([H]) | 4.141
C-H: NCCC(=O)O[CH]c1ccccc1 + hydrogen atom ([H]) | 3.808
C-H: NCCC(=O)OCc1[c]cccc1 + hydrogen atom ([H]) | 4.892
C-H: NCCC(=O)OCc1c[c]ccc1 + hydrogen atom ([H]) | 4.887
C-H: NCCC(=O)OCc1cc[c]cc1 + hydrogen atom ([H]) | 4.890

## NCCOC(=O)CBr

C-N: amino radical ([NH2]) + [CH2]COC(=O)CBr | 3.786
C-C: [CH2]N + [CH2]OC(=O)CBr | 3.624
C-O: [CH2]CN + [O]C(=O)CBr | 3.961
C-O: NCC[O] + O=[C]CBr | 4.251
C-C: NCCO[C]=O + [CH2]Br | 3.867
C-Br: [CH2]C(=O)OCCN + bromine atom ([Br]) | 2.743
N-H: [NH]CCOC(=O)CBr + hydrogen atom ([H]) | 4.387
C-H: N[CH]COC(=O)CBr + hydrogen atom ([H]) | 3.899
C-H: NC[CH]OC(=O)CBr + hydrogen atom ([H]) | 4.298
C-H: NCCOC(=O)[CH]Br + hydrogen atom ([H]) | 4.069

## NCCOC(=O)CC(N)=O

C-N: amino radical ([NH2]) + [CH2]COC(=O)CC(N)=O | 3.832
C-C: [CH2]N + [CH2]OC(=O)CC(N)=O | 3.677
C-O: [CH2]CN + NC(=O)CC([O])=O | 4.079
C-O: NCC[O] + NC(=O)C[C]=O | 4.448
C-C: NCCO[C]=O + [CH2]C(N)=O | 3.983
C-C: [CH2]C(=O)OCCN + N[C]=O | 3.710
C-N: NCCOC(=O)C[C]=O + amino radical ([NH2]) | 4.438
N-H: [NH]CCOC(=O)CC(N)=O + hydrogen atom ([H]) | 4.441
C-H: N[CH]COC(=O)CC(N)=O + hydrogen atom ([H]) | 3.978
C-H: NC[CH]OC(=O)CC(N)=O + hydrogen atom ([H]) | 4.341
C-H: NCCOC(=O)[CH]C(N)=O + hydrogen atom ([H]) | 4.108
N-H: [NH]C(=O)CC(=O)OCCN + hydrogen atom ([H]) | 5.010